# Reaction enthalpies from bond strengths, computed (gas phase, 298.15 K, bond dissociation enthalpies in kJ/mol, ±3 kJ/mol)

O=CC(CCl)Cc1ccc(C(F)(F)F)cc1 + C -> CCCl + O=CCCc1ccc(C(F)(F)F)cc1: ΔH 13.6 kJ/mol
  broken: C-C in O=CC(CCl)Cc1ccc(C(F)(F)F)cc1 328.4, C-H in C 438.0
  formed: C-C in CCCl 373.0, C-H in O=CCCc1ccc(C(F)(F)F)cc1 379.8